# Calculated geometry (gas phase, Å, at the energy minimum)

26
C13H11NO
H -4.821 1.203 -3.380
C 1.668 0.099 0.258
H 3.412 0.536 -0.917
C -3.811 0.727 -1.593
C -4.479 0.331 -2.827
C -0.392 1.472 -0.259
H -3.795 -0.230 -3.461
H 0.136 -0.593 1.600
N 4.782 -3.606 2.649
C 1.160 -0.710 1.286
C 1.962 -1.660 1.899
C 4.115 -2.809 2.136
H 4.839 -1.152 0.173
O -1.205 0.923 0.676
C 0.887 1.114 -0.440
C 3.812 -1.026 0.482
H -3.025 0.992 1.523
C 3.290 -1.824 1.501
H 1.403 1.660 -1.218
H -2.530 2.507 0.761
H -5.340 -0.300 -2.614
C -2.543 1.420 0.648
C -3.254 1.043 -0.571
H -0.839 2.241 -0.877
H 1.563 -2.280 2.689
C 3.005 -0.080 -0.126
SMILES: CC#CCO/C=C\c1ccc(C#N)cc1

26
C11H13NO
C 2.509 0.480 2.042
C 1.651 -1.546 0.349
C -1.616 -0.373 0.961
H -0.812 -2.337 0.700
H 4.406 0.300 1.051
C -2.352 1.005 -0.930
C -0.666 -1.485 1.367
H 1.318 -2.337 -0.311
H -2.332 2.609 -2.291
C -2.354 1.512 -2.333
H 3.639 -1.507 -0.456
H 0.516 0.439 2.841
C -1.541 0.056 -0.457
H -0.822 -0.432 -1.102
H -1.363 1.247 -4.094
H -3.062 1.455 -0.244
O -2.368 0.141 1.766
C 0.763 -1.010 1.279
H -3.311 1.249 -2.792
H -0.387 1.244 -2.795
C 1.204 0.011 2.122
H 2.838 1.269 2.703
C 3.390 -0.063 1.112
C 2.959 -1.078 0.266
H -0.920 -1.783 2.383
N -1.288 0.932 -3.137
SMILES: NC/C=C/C(=O)Cc1ccccc1

26
C11H12O3
H 1.506 -3.968 -0.339
H 1.318 0.298 1.395
C -1.605 2.780 0.172
C 0.121 0.886 -0.280
C 1.973 -3.667 -1.278
O -1.405 0.945 3.387
C 1.328 -1.216 -0.118
H 0.572 2.936 0.299
C -0.340 0.495 -1.538
O -2.351 0.279 1.467
H -0.841 3.072 2.259
H -0.336 -1.033 -3.056
H -2.357 2.143 -0.270
C 0.858 -1.587 -1.374
C 0.021 -0.724 -2.084
H -0.994 1.154 -2.093
H 2.954 -3.236 -1.072
C -1.126 2.334 1.527
C 0.955 0.017 0.413
O 1.154 -2.763 -1.990
H 1.970 -1.867 0.454
H -1.719 3.840 0.009
H 2.088 -4.535 -1.919
C -0.234 2.213 0.294
C -1.705 1.092 2.077
H -1.807 0.111 3.658
SMILES: COc1ccc([C@H]2C[C@H]2C(=O)O)cc1

23
C8H11NO3
O -0.223 0.277 -1.267
H -2.058 0.935 1.101
C -1.712 0.025 0.610
H -2.610 -3.204 -2.572
H 5.883 2.177 1.521
O 0.523 0.677 0.844
C -2.805 -2.163 -2.337
C 2.602 1.249 1.207
H -2.876 0.216 -1.201
C -2.729 -0.493 -0.387
H 4.184 1.691 -0.198
N 1.767 1.018 0.266
O -1.641 -2.607 -0.306
H -1.520 -0.714 1.386
H 4.639 1.831 2.843
C 4.877 1.895 1.790
C -2.319 -1.840 -0.953
C 3.956 1.631 0.857
H -3.869 -1.943 -2.429
C -0.412 0.328 -0.088
H 2.315 1.163 2.252
H -3.696 -0.632 0.101
H -2.276 -1.518 -3.040
SMILES: C=C/C=N/OC(=O)CCC(C)=O

23
C8H11NO3
O -0.325 -1.183 0.560
N -0.968 -0.534 1.635
O -0.088 1.884 -2.188
C -2.200 -2.662 1.767
C 0.714 1.044 0.338
C -1.843 -1.309 2.161
H -3.664 -2.890 3.270
H 1.595 2.327 -4.024
C 0.572 -0.389 -0.100
H -0.268 1.511 0.324
H 1.855 2.777 -0.222
H 2.637 1.260 -0.634
H -1.681 -3.099 0.928
H -2.362 -0.858 2.999
C -3.148 -3.334 2.429
H 1.054 1.062 1.372
H 2.620 1.105 -3.237
C 1.107 1.896 -1.991
O 1.191 -0.895 -0.992
C 1.672 1.764 -0.589
H 2.853 2.803 -2.847
C 2.103 2.055 -3.105
H -3.426 -4.337 2.147
SMILES: C=C/C=N\OC(=O)CCC(C)=O

31
C10H16N2O2S
H 2.128 -0.184 -0.320
O -1.148 -2.202 1.652
C 0.623 1.722 -1.749
N 0.676 1.395 1.116
S 0.174 -1.798 1.273
O 1.062 -1.240 2.260
H 2.030 0.414 -2.717
H -2.906 1.088 2.825
C -1.757 1.125 -1.681
C 1.316 -0.566 -0.939
H 1.390 2.227 -1.167
H -1.155 1.656 2.927
C 0.970 -3.223 0.593
C 0.038 -0.642 -0.104
H 0.914 -3.962 1.390
N -2.604 0.689 -2.337
H 1.592 -1.560 -1.287
C -1.937 1.175 2.357
H 2.005 -3.003 0.353
H 0.415 -3.571 -0.274
H 0.372 2.298 1.459
H 0.938 0.829 1.915
C -0.638 1.634 -0.880
C 1.101 0.335 -2.153
H -0.776 -1.063 -0.701
C -0.414 0.759 0.393
H -2.534 0.168 0.628
C -1.725 0.671 1.145
H 0.408 2.325 -2.631
H -0.919 2.629 -0.528
H 0.364 -0.125 -2.816
SMILES: C=C[C@]1(N)[C@H](C#N)CCC[C@H]1S(C)(=O)=O